**Isomers, calculated (isolated molecules, 298.15 K)**

C7H15NO3S (±0.9 kJ/mol)

isomer	ΔH relative to the lowest isomer listed (kJ/mol)
CS(=O)(=O)[C@H]1CC[C@H](CO)CN1	0
CS(=O)(=O)[C@H]1CC[C@@H](CO)CN1	4

C14H16OS (±1.1 kJ/mol)

isomer	ΔH relative to the lowest isomer listed (kJ/mol)
COc1ccc(/C=C/C=C/C=C\SC)cc1	0
COc1ccc(/C=C/C=C/C=C/SC)cc1	1
COc1ccc(/C=C/C=C\C=C/SC)cc1	6
COc1ccc(/C=C/C=C\C=C\SC)cc1	6

C18H24N4 (±1.3 kJ/mol)

isomer	ΔH relative to the lowest isomer listed (kJ/mol)
Cc1cnc(/C=N/[C@H]2NCC[C@@H]2C(C)(C)C)c2ncccc12	0
Cc1cnc(/C=N\[C@H]2NCC[C@@H]2C(C)(C)C)c2ncccc12	6
Cc1cnc(/C=N/[C@H]2NCC[C@H]2C(C)(C)C)c2ncccc12	8
Cc1cnc(/C=N\[C@H]2NCC[C@H]2C(C)(C)C)c2ncccc12	16

C9H7NO2 (±2 kJ/mol)

isomer	ΔH relative to the lowest isomer listed (kJ/mol)
NC(=O)c1cc2ccccc2o1	0
Oc1cccnc1-c1ccco1	99
C#Cc1ccc(OC(C)=O)cn1	208
N#C[C@H](C=O)/C=C/c1ccco1	219
C#C/C=N/C(=O)Cc1ccco1	330
O=[N+]([O-])C=C=Cc1ccccc1	457

C13H15NO2 (±3 kJ/mol)

isomer	ΔH relative to the lowest isomer listed (kJ/mol)
CC[C@H](O)CC(=O)Cc1ccc(C#N)cc1	0
Cc1ccc([C@H](O)CC(=O)CCC#N)cc1	1
C=CC[C@H](O)/C=C/C(=O)c1ccc(N)cc1	88
C=C(C)C(=O)/C=C/[C@H](O)c1ccc(N)cc1	88
Nc1ccc([C@H](O)/C=C/C(=O)C2CC2)cc1	118
CC#C[C@H](O)CC(=O)Cc1ccc(N)cc1	141

C4H8N2O2 (±1.5 kJ/mol)

isomer	ΔH relative to the lowest isomer listed (kJ/mol)
CN(C=O)CC(N)=O	0
CC(=O)NCC(=N)O	4
CC(=O)OC/N=C/N	51
NC(=O)[C@H]1NCCO1	70
CO[C@](N)(O)CC#N	92
C=C(C)NC(=O)NO	191
CC(=O)N[N@]1C[C@H]1O	235
O=[N+]([O-])[C@H]1CCCN1	319

C7H8O2S (±1.9 kJ/mol)

isomer	ΔH relative to the lowest isomer listed (kJ/mol)
COC(=O)c1ccc(C)s1	0
O=CCOCc1cccs1	128
CSc1ccc([C@H]2CO2)o1	213

C3H5BN2O2S2 (±1.9 kJ/mol)

isomer	ΔH relative to the lowest isomer listed (kJ/mol)
OB(O)SCc1cnsn1	0
CSc1snnc1B(O)O	95